**Calculated geometry (isolated molecules, Å, at the energy minimum)**

30
C14H12F3N
H 3.5810 1.4904 0.6872
C -1.1608 1.1550 -0.8838
H -4.2148 -0.7423 0.5157
H 3.9204 -2.2190 0.2030
C 3.9413 0.4671 0.5360
C 2.9331 -1.7954 0.0842
H -1.9609 -1.7236 0.7043
C -4.8828 1.6575 -0.5625
H -2.5621 2.6709 -1.4658
F -5.8660 0.7635 -0.4198
C -2.0896 -0.7668 0.2178
H 1.3458 1.1846 0.2554
C -2.4261 1.7128 -0.9850
H 5.5237 0.5153 1.8310
F -5.0736 2.2771 -1.7341
H 4.6031 0.4865 -0.3320
C 1.8434 -2.6061 -0.2023
C 0.3773 -0.6854 -0.1712
C 1.4860 0.1205 0.1082
C -3.3596 -0.2139 0.1214
C -0.9727 -0.0930 -0.2815
C 2.7606 -0.4188 0.2363
H -0.2691 -2.6933 -0.5720
H 4.1511 -0.0432 2.5015
C 0.5715 -2.0573 -0.3298
H -0.3118 1.6802 -1.2983
F -5.0569 2.5838 0.3929
C -3.5265 1.0261 -0.4818
N 4.7124 -0.0633 1.6598
H 1.9825 -3.6698 -0.3348

Structure: NCc1cccc(-c2ccc(C(F)(F)F)cc2)c1

15
C3H8N2OS
N 0.5969 1.1049 0.1236
H -0.3087 1.5768 0.0871
H -0.6078 -1.3700 -2.4545
C 0.3441 -0.3362 0.0445
H 1.0850 -0.9422 -0.4634
H 2.6203 0.0321 1.3434
H 2.0471 0.7728 2.6747
H -0.2173 0.3949 2.0132
H -0.9453 0.3843 -2.2666
C 0.6266 0.2748 1.3458
H -2.2913 -0.7828 -2.4197
N 1.8597 0.0340 2.0102
S -1.3588 -0.8277 -0.2582
C -1.2851 -0.6244 -2.0408
O -2.1656 0.3087 0.2604

Structure: C[S@](=O)[C@H]1N[C@@H]1N

19
C5H9N3O2
N 0.7011 -0.0997 -0.7067
H 1.5144 -0.6134 -0.4149
C -0.8210 -1.9608 -1.2069
C 0.1541 0.7810 0.1805
C -0.6669 -3.1615 -1.7612
N 1.0193 1.1655 1.1870
O 1.7105 2.3335 2.9907
C -0.1446 -0.7239 -1.7136
H -0.6092 3.2806 3.0112
H -1.4607 -1.8318 -0.3414
H -0.8817 0.0226 -2.0009
H -1.1757 -4.0318 -1.3741
H 0.4686 -0.9561 -2.5830
N -0.4448 2.5914 2.3041
H -1.1148 2.3708 1.5841
H 1.9735 0.8494 1.1683
C 0.7967 2.0805 2.2323
H -0.0323 -3.3005 -2.6271
O -0.9865 1.2042 0.0716

Structure: C=CCNC(=O)NC(N)=O

29
C7H16N4O2
H 0.2379 0.4420 1.1028
C -0.1229 -0.5848 1.2127
N 2.7052 -0.0771 0.5113
O -1.3954 -0.7135 0.6037
H -2.0492 1.6566 -0.6770
N 2.1372 -1.3279 0.1000
H 3.7071 -0.1670 0.4208
O 0.8985 1.0492 -1.5906
C -2.7278 -0.8297 -1.3196
H -3.5507 -0.3472 -0.7922
H -0.5659 -0.8021 -1.2821
C -0.1575 3.1811 -1.4160
H 0.0473 3.4680 -2.4449
H 2.3993 0.6478 -0.1295
N -0.1520 -1.0771 2.5769
H -0.1565 -0.3634 3.2911
H -2.8199 -1.9034 -1.1806
H 0.4854 -2.5193 0.4247
C -0.1174 1.6771 -1.3232
C -1.4101 -0.3550 -0.7539
C 0.9576 -1.6422 0.8677
H 1.8894 -1.2705 -0.8803
H -1.1101 3.6050 -1.1072
C 1.1369 -1.7895 2.3857
H 1.1515 -2.7977 2.7940
H 0.6375 3.5855 -0.7939
H 2.0090 -1.2283 2.7181
H -2.7936 -0.5938 -2.3796
N -1.2707 1.0773 -0.9390

Structure: CC(=O)N[C@H](C)O[C@H]1NC[C@@H]1NN

29
C7H16N4O2
C 1.8392 0.1850 -1.1585
H 2.2109 -1.0116 -2.9428
H -0.0569 -0.9382 -1.2053
H 2.4305 0.5842 -0.3383
N 1.8648 -1.9165 -0.9986
H -0.3289 1.9936 -1.2088
O -1.9105 0.7017 -0.5684
H -0.1749 -3.0486 1.9742
H -1.2891 0.3417 2.4792
N 0.6566 2.2360 -1.2256
H -1.7030 -2.4035 2.6105
C 2.5437 -0.9591 -1.9019
O 0.5772 -0.8693 0.7419
H 0.8093 0.8991 -2.7346
H -2.5471 2.2253 2.2473
H 0.7610 3.1220 -1.6991
C -0.6980 -2.1471 2.2808
H -1.4491 2.9582 1.0679
H -1.2919 -1.5837 0.2773
C -2.2885 2.2733 1.1919
N 1.3883 1.2685 -1.9872
C -0.7450 -1.1724 1.1261
H 1.4995 -2.7523 -1.4338
H -3.1305 2.6534 0.6216
H -0.1485 -1.7065 3.1127
N -1.4463 0.0236 1.5382
H 3.6297 -0.9939 -1.8677
C 0.8745 -0.9014 -0.6298
C -1.8769 0.9384 0.6309

Structure: CC(=O)N[C@H](C)O[C@@H]1NC[C@H]1NN

29
C7H16N4O2
H 0.6991 -0.4856 -2.1973
H 1.1640 3.2095 -1.2898
H -3.3284 -0.7455 1.3742
N -1.1528 0.9308 -0.3559
C 1.8586 -1.9125 1.4467
C -3.1131 -0.2457 0.4342
N 2.4367 -0.5605 1.2482
C 0.2341 2.6566 -1.4004
H 0.1075 -1.9609 -2.5927
O 1.1996 0.8993 -0.1717
H -4.0196 0.2602 0.1056
H 0.5318 0.3411 1.6853
H 1.4979 -2.1055 2.4584
H 0.2740 2.0891 -2.3300
C -2.0404 0.7887 0.6717
H 2.4973 -2.7303 1.1178
H -2.8269 -0.9754 -0.3210
H 2.8591 -0.1178 2.0526
H -0.2920 -1.8162 0.7399
N 1.0465 -1.9450 -0.8495
C 0.0438 1.7286 -0.2260
H 2.0188 -1.7120 -1.0223
H -0.0613 2.2832 0.7076
N 0.2190 -1.3025 -1.8341
C 0.7216 -1.5116 0.4935
H -1.1046 0.1796 -1.0335
C 1.1297 -0.0551 0.8549
H -0.5974 3.3555 -1.4548
O -2.0026 1.4599 1.6888

Structure: CC(=O)N[C@H](C)O[C@@H]1NC[C@@H]1NN